Conformers (calculated, gas phase, atoms numbered as in the SMILES, hydrogens last, ±0.1 kcal/mol)

Clc1cnc(C2CC2)cn1:

conformer,shape,ΔE (kcal/mol)
1,N4-C5-C6-C7 35°,0.00
2,N4-C5-C6-C7 -145°,1.98

CS(=O)(=O)[C@@]12CCCO[C@@H]1CCCCN2:

conformer,shape,ΔE (kcal/mol)
1,C1-S2-C5-C6 -56°,0.00
2,C1-S2-C5-C6 -57°; S2 on C5 axial; N15 on C5 equatorial; C11 on C10 axial,1.64
3,C1-S2-C5-C6 -58°,3.02
4,C1-S2-C5-C6 -175°; S2 on C5 axial; N15 on C5 equatorial; C11 on C10 axial; hydrogen bond N15-H···O4 2.17 Å,3.29
5,C1-S2-C5-C6 57°; S2 on C5 axial; N15 on C5 equatorial; C11 on C10 axial; hydrogen bond N15-H···O3 2.26 Å,3.76

F/C=C/C=N/CF:

conformer,shape,ΔE (kcal/mol)
1,C2-C3-C4-N5 180°; C4-N5-C6-F7 0°,0.00
2,C2-C3-C4-N5 0°; C4-N5-C6-F7 0°,2.32
3,C2-C3-C4-N5 180°; C4-N5-C6-F7 -179°,4.18
4,C2-C3-C4-N5 1°; C4-N5-C6-F7 177°,6.22

F/C=C\C=N/CF:

conformer,shape,ΔE (kcal/mol)
1,C2-C3-C4-N5 180°; C4-N5-C6-F7 -179°,0.00
2,C2-C3-C4-N5 47°; C4-N5-C6-F7 151°,2.06
3,C2-C3-C4-N5 48°; C4-N5-C6-F7 24°,2.97